Conformers (computed, isolated molecules, atoms numbered as in the SMILES, hydrogens last, ±0.4 kJ/mol):

NC(=O)[C@H]1CCC[C@@]1(B(O)O)C(=O)O

conformer: shape | energy above the lowest (kJ/mol)
1: H15-N1-C2-O3 174°; N1-C2-C4-C5 30°; C7-C8-B9-O10 9°; C8-B9-O10-H24 179°; C8-B9-O11-H25 0°; hydrogen bond O11-H···O3 1.78 Å | 0.0
2: H15-N1-C2-O3 -166°; N1-C2-C4-C5 158°; C7-C8-B9-O10 168°; C8-B9-O10-H24 -6°; C8-B9-O11-H25 -178°; hydrogen bond O10-H···O13 2.00 Å | 4.3
3: H15-N1-C2-O3 -167°; N1-C2-C4-C5 150°; C7-C8-B9-O10 143°; C8-B9-O10-H24 -3°; C8-B9-O11-H25 8°; hydrogen bond O10-H···O13 1.83 Å | 19.3
4: H15-N1-C2-O3 -162°; N1-C2-C4-C5 154°; C7-C8-B9-O10 -117°; C8-B9-O10-H24 176°; C8-B9-O11-H25 178°; hydrogen bond N1-H···O10 2.13 Å | 30.2
5: H15-N1-C2-O3 -13°; N1-C2-C4-C5 116°; C7-C8-B9-O10 112°; C8-B9-O10-H24 -179°; C8-B9-O11-H25 177° | 33.4

NCc1ccnc(CN)c1

1: H11-N1-C2-C3 -69°; N1-C2-C3-C4 148°; N6-C7-C8-N9 -56°; C7-C8-N9-H19 -61° | 0.0
2: H11-N1-C2-C3 59°; N1-C2-C3-C4 -87°; N6-C7-C8-N9 50°; C7-C8-N9-H19 -52° | 1.4
3: H11-N1-C2-C3 69°; N1-C2-C3-C4 34°; N6-C7-C8-N9 3°; C7-C8-N9-H19 58° | 2.5
4: H11-N1-C2-C3 -59°; N1-C2-C3-C4 -92°; N6-C7-C8-N9 159°; C7-C8-N9-H19 -74° | 2.6
5: H11-N1-C2-C3 -59°; N1-C2-C3-C4 -88°; N6-C7-C8-N9 -1°; C7-C8-N9-H19 57° | 3.8